**Calculated vibrations (isolated molecules, harmonic)**

OB(O)BCc1ccc(C(F)(F)F)cc1, C8H9B2F3O2:

Harmonic vibrations (cm^-1): 7, 20, 38, 60, 86, 126, 154, 188, 226, 314, 323, 367, 407, 412, 421, 463, 471, 514, 569, 584, 596, 610, 644, 653, 678, 747, 752, 810, 830, 852, 860, 876, 978, 995, 1006, 1016, 1035, 1039, 1073, 1090, 1131, 1147, 1166, 1177, 1207, 1208, 1217, 1337, 1348, 1358, 1364, 1383, 1446, 1486, 1548, 1622, 1661, 2576, 3084, 3152, 3186, 3195, 3210, 3212, 3822, 3891
Zero-point energy: 449 kJ/mol
Entropy at 298.15 K (vibrations below 60 cm^-1 counted as 60): 502.4 J/(mol K)
Rotational constants (GHz): 1.176, 0.278, 0.260

CS[C@H](O)CCc1[nH]nnc1N(C)[C@H]1CC[C@@H](O)[C@](Cl)(CN)C1, C14H26ClN5O2S:

Harmonic vibrations (cm^-1): 11, 21, 33, 47, 67, 71, 86, 114, 119, 128, 139, 144, 150, 160, 185, 194, 210, 223, 240, 255, 266, 279, 290, 300, 317, 321, 344, 377, 380, 391, 406, 428, 446, 448, 459, 503, 523, 546, 586, 622, 633, 665, 707, 730, 740, 748, 761, 789, 814, 842, 876, 879, 899, 913, 929, 958, 965, 982, 987, 1001, 1007, 1017, 1040, 1054, 1059, 1072, 1094, 1108, 1117, 1123, 1126, 1156, 1167, 1178, 1190, 1196, 1208, 1213, 1223, 1225, 1232, 1264, 1275, 1285, 1305, 1317, 1328, 1335, 1349, 1352, 1356, 1367, 1382, 1386, 1388, 1402, 1404, 1418, 1425, 1427, 1434, 1458, 1474, 1476, 1480, 1489, 1491, 1491, 1493, 1502, 1510, 1513, 1528, 1647, 1656, 2994, 3006, 3019, 3026, 3034, 3044, 3051, 3053, 3063, 3081, 3082, 3086, 3092, 3093, 3098, 3104, 3123, 3124, 3142, 3146, 3157, 3506, 3594, 3620, 3792, 3800
Zero-point energy: 1093 kJ/mol
Entropy at 298.15 K (vibrations below 60 cm^-1 counted as 60): 697.1 J/(mol K)
Rotational constants (GHz): 0.540, 0.089, 0.089

CS[C@H](O)CCc1[nH]nnc1N(C)[C@H]1CC[C@@H](O)[C@@](Cl)(CN)C1, C14H26ClN5O2S:

Harmonic vibrations (cm^-1): 20, 27, 44, 53, 62, 85, 103, 115, 117, 133, 146, 164, 171, 181, 195, 202, 219, 233, 234, 259, 268, 276, 287, 301, 327, 354, 384, 393, 406, 421, 427, 431, 466, 467, 494, 515, 582, 595, 620, 670, 682, 722, 726, 741, 752, 761, 777, 790, 805, 857, 864, 885, 899, 925, 941, 959, 980, 982, 982, 1007, 1021, 1033, 1046, 1061, 1063, 1075, 1100, 1110, 1121, 1124, 1140, 1154, 1160, 1170, 1182, 1186, 1192, 1233, 1235, 1253, 1258, 1285, 1288, 1299, 1327, 1328, 1343, 1350, 1354, 1355, 1364, 1367, 1387, 1390, 1396, 1399, 1402, 1422, 1430, 1456, 1470, 1472, 1479, 1484, 1486, 1490, 1492, 1494, 1496, 1507, 1510, 1518, 1534, 1629, 1659, 2971, 2991, 3020, 3023, 3027, 3038, 3044, 3048, 3051, 3052, 3059, 3081, 3094, 3098, 3099, 3101, 3107, 3127, 3130, 3138, 3160, 3389, 3511, 3586, 3596, 3654
Zero-point energy: 1096 kJ/mol
Entropy at 298.15 K (vibrations below 60 cm^-1 counted as 60): 682.3 J/(mol K)
Rotational constants (GHz): 0.282, 0.158, 0.126

C1C[C@H]2[C@H](N1)N[C@@H]1CC[C@H]21, C8H14N2:

Harmonic vibrations (cm^-1): 100, 132, 180, 239, 309, 396, 457, 513, 591, 611, 665, 697, 773, 795, 840, 870, 880, 912, 926, 937, 954, 974, 1008, 1013, 1035, 1073, 1105, 1116, 1146, 1155, 1181, 1193, 1221, 1235, 1242, 1254, 1262, 1274, 1278, 1293, 1317, 1332, 1346, 1373, 1390, 1427, 1433, 1462, 1483, 1500, 1502, 1518, 2927, 3003, 3054, 3063, 3065, 3068, 3074, 3081, 3104, 3116, 3124, 3137, 3489, 3552
Zero-point energy: 573 kJ/mol
Entropy at 298.15 K (vibrations below 60 cm^-1 counted as 60): 369.4 J/(mol K)
Rotational constants (GHz): 2.821, 1.100, 0.889

C1C[C@H]2[C@@H](N1)N[C@H]1CC[C@H]21, C8H14N2:

Harmonic vibrations (cm^-1): 80, 166, 267, 278, 311, 423, 473, 480, 548, 603, 647, 720, 781, 797, 823, 831, 879, 914, 926, 934, 955, 990, 1011, 1035, 1057, 1075, 1091, 1127, 1139, 1165, 1184, 1194, 1210, 1215, 1221, 1239, 1246, 1248, 1299, 1308, 1319, 1344, 1351, 1380, 1409, 1437, 1445, 1455, 1489, 1491, 1507, 1530, 2939, 2986, 3021, 3032, 3060, 3072, 3076, 3088, 3095, 3113, 3135, 3146, 3512, 3551
Zero-point energy: 573 kJ/mol
Entropy at 298.15 K (vibrations below 60 cm^-1 counted as 60): 365.4 J/(mol K)
Rotational constants (GHz): 2.732, 1.121, 0.922